Conformers of COc1cccnc1S(=O)(=O)[C@@](N)(C=O)N(C)C (calculated, gas phase, atoms numbered as in the SMILES, hydrogens last, from a machine-learned potential, ±0.004 eV):

| conformer | shape | energy above the lowest (eV) |
| --- | --- | --- |
| 1 | C1-O2-C3-C4 -11°; N7-C8-S9-O10 -146°; C8-S9-C12-N13 -50°; S9-C12-N13-H25 -34°; S9-C12-C14-O15 -97° | 0.000 |
| 2 | C1-O2-C3-C4 1°; N7-C8-S9-O10 -145°; C8-S9-C12-N13 -62°; S9-C12-N13-H25 -75°; S9-C12-C14-O15 -148° | 0.051 |
| 3 | C1-O2-C3-C4 77°; N7-C8-S9-O10 -144°; C8-S9-C12-N13 35°; S9-C12-N13-H25 169°; S9-C12-C14-O15 -136° | 0.100 |
| 4 | C1-O2-C3-C4 12°; N7-C8-S9-O10 8°; C8-S9-C12-N13 -164°; S9-C12-N13-H25 51°; S9-C12-C14-O15 100° | 0.113 |
| 5 | C1-O2-C3-C4 0°; N7-C8-S9-O10 109°; C8-S9-C12-N13 45°; S9-C12-N13-H25 83°; S9-C12-C14-O15 -113°; hydrogen bond N13-H···N7 2.09 Å | 0.121 |